Geometry (calculated, isolated molecules, Å, at the energy minimum):

CC(=O)[C@@H](N)C(=O)NCS(C)(=O)=O, C6H12N2O4S

25
CC(=O)[C@@H](N)C(=O)NCS(C)(=O)=O C6H12N2O4S
C 1.6600 -2.8594 -1.1744
C 0.3309 -2.7638 -0.4914
O -0.1288 -3.6578 0.1818
C -0.4987 -1.4823 -0.6959
N -1.8196 -1.6363 -0.1230
C 0.2604 -0.2920 -0.0868
O 1.3107 0.1198 -0.5547
N -0.3409 0.2328 1.0003
C 0.1930 1.3679 1.6782
S -0.5410 2.9165 1.1366
C 0.0713 3.1373 -0.5027
O 0.0083 3.9408 1.9748
O -1.9597 2.7166 1.0658
H 2.1804 -3.7469 -0.8295
H 2.2452 -1.9589 -1.0040
H 1.4928 -2.9301 -2.2504
H -0.5174 -1.2831 -1.7701
H -2.5446 -1.4707 -0.8032
H -1.9100 -2.5812 0.2337
H -1.2689 -0.1171 1.1979
H 1.2672 1.4318 1.5198
H -0.0286 1.3372 2.7439
H -0.3740 4.0650 -0.8556
H -0.2418 2.3014 -1.1202
H 1.1537 3.2124 -0.4708

Rotational constants (GHz): 1.692, 0.339, 0.315

Cc1ccc(CONc2n[nH]nc2S(=O)(=O)Nc2cccs2)nn1, C12H13N7O3S2

37
Cc1ccc(CONc2n[nH]nc2S(=O)(=O)Nc2cccs2)nn1 C12H13N7O3S2
C -2.2024 5.4497 -2.4102
C -2.0575 3.9918 -2.1032
C -2.5200 3.0048 -2.9822
C -2.3212 1.6899 -2.6393
C -1.6784 1.4338 -1.4265
C -1.3937 0.0358 -0.9514
O -0.0024 -0.1451 -0.6705
N 0.3822 0.3830 0.5888
C -0.1271 -0.3710 1.6425
N -0.4578 0.1944 2.7990
N -0.7469 -0.8516 3.5684
N -0.6542 -2.0393 3.0223
C -0.2549 -1.7711 1.7775
S 0.0013 -3.0531 0.6051
O -0.9994 -2.9361 -0.4028
O 0.1990 -4.2575 1.3262
N 1.4121 -2.6415 -0.1261
C 2.6084 -2.6600 0.6200
C 3.2874 -3.7713 1.0286
C 4.4384 -3.4427 1.7928
C 4.6070 -2.0955 1.9387
S 3.3541 -1.2049 1.1856
N -1.2681 2.4113 -0.6220
N -1.4475 3.6867 -0.9582
H -1.4798 5.7493 -3.1692
H -3.1976 5.6711 -2.7920
H -2.0205 6.0318 -1.5121
H -3.0094 3.2835 -3.9049
H -2.6401 0.8763 -3.2753
H -1.6242 -0.6965 -1.7214
H -1.9831 -0.2084 -0.0651
H 0.0679 1.3528 0.6255
H -1.0265 -0.7349 4.5258
H 1.2667 -1.8461 -0.7385
H 2.9588 -4.7699 0.7900
H 5.1197 -4.1730 2.2000
H 5.4098 -1.5764 2.4339

Rotational constants (GHz): 0.405, 0.115, 0.110

Clc1snc2c1CC[C@@H]2CNc1cccc2ncccc12, C16H14ClN3S

35
Clc1snc2c1CC[C@@H]2CNc1cccc2ncccc12 C16H14ClN3S
Cl 3.3977 5.1730 1.6599
C 2.3897 3.9204 1.0914
S 2.6819 3.1116 -0.4004
N 1.3834 2.0935 -0.2728
C 0.7658 2.3605 0.8573
C 1.2822 3.3884 1.6791
C 0.4446 3.5616 2.9070
C -0.3637 2.2390 2.9278
C -0.4592 1.7362 1.4679
C -0.5160 0.2225 1.3516
N -0.5722 -0.1622 -0.0418
C -0.6043 -1.5143 -0.3684
C -0.8233 -2.5050 0.5650
C -0.8845 -3.8626 0.1783
C -0.7144 -4.2414 -1.1244
C -0.4903 -3.2516 -2.1125
N -0.3351 -3.6702 -3.4009
C -0.1481 -2.7554 -4.3250
C -0.1042 -1.3705 -4.0670
C -0.2545 -0.9362 -2.7759
C -0.4451 -1.8826 -1.7451
H -0.2143 4.4245 2.7943
H 1.0275 3.7087 3.8138
H -1.3428 2.3572 3.3867
H 0.1899 1.4995 3.5098
H -1.3435 2.1534 0.9767
H -1.4124 -0.1379 1.8605
H 0.3516 -0.2145 1.8670
H 0.0923 0.3631 -0.5939
H -0.9425 -2.2549 1.6084
H -1.0583 -4.6107 0.9393
H -0.7470 -5.2743 -1.4367
H -0.0295 -3.1175 -5.3394
H 0.0389 -0.6738 -4.8798
H -0.2403 0.1227 -2.5577

Rotational constants (GHz): 0.574, 0.122, 0.105

CN[C@@H]1CCS[C@@H](S(=O)(=O)COC(=O)c2cnc[nH]2)C1, C11H17N3O4S2

37
CN[C@@H]1CCS[C@@H](S(=O)(=O)COC(=O)c2cnc[nH]2)C1 C11H17N3O4S2
C -2.6045 1.7374 0.1594
N -1.5874 0.8328 0.6980
C -0.1910 1.2162 0.4403
C 0.2596 2.4877 1.1583
C 1.7619 2.6935 1.0265
S 2.3014 2.9081 -0.6894
C 1.5035 1.4860 -1.4563
S 2.5303 0.0217 -1.1904
O 2.6381 -0.2353 0.2161
O 3.6958 0.1620 -2.0087
C 1.5959 -1.3286 -1.9209
O 0.4878 -1.6640 -1.1199
C 0.5468 -2.8927 -0.5033
O 1.4186 -3.6915 -0.7076
C -0.5875 -3.0777 0.3799
C -0.9801 -4.2085 1.0608
N -2.1139 -3.9643 1.7753
C -2.3990 -2.6969 1.5303
N -1.5205 -2.1145 0.6902
C 0.0369 1.3281 -1.0630
H -2.6476 1.6443 -0.9231
H -2.4405 2.7891 0.4104
H -3.5740 1.4407 0.5528
H -1.7035 0.7919 1.7047
H 0.4172 0.3917 0.8185
H -0.2664 3.3588 0.7621
H 0.0143 2.4024 2.2209
H 2.0764 3.6126 1.5191
H 2.3086 1.8612 1.4644
H 1.5886 1.6593 -2.5302
H 1.2591 -1.0192 -2.9088
H 2.3037 -2.1539 -1.9951
H -0.4969 -5.1696 1.0545
H -3.2362 -2.1608 1.9435
H -1.5272 -1.1221 0.4355
H -0.4723 2.2149 -1.4459
H -0.3959 0.4592 -1.5591

Rotational constants (GHz): 0.436, 0.230, 0.169

CN[C@@H]1CCS[C@H](S(=O)(=O)COC(=O)c2cnc[nH]2)C1, C11H17N3O4S2

37
CN[C@@H]1CCS[C@H](S(=O)(=O)COC(=O)c2cnc[nH]2)C1 C11H17N3O4S2
C 0.7053 3.0800 2.9186
N -0.3983 2.2191 3.3224
C -0.8435 1.2989 2.2881
C -2.1858 0.7107 2.7028
C -2.7579 -0.2499 1.6730
S -1.6992 -1.6981 1.4365
C -0.2202 -0.7595 0.9881
S 1.1285 -1.8783 0.6228
O 2.2279 -1.0677 0.1897
O 1.2815 -2.8267 1.6834
C 0.5287 -2.7944 -0.7968
O 0.2511 -1.8934 -1.8478
C 1.1948 -1.8105 -2.8223
O 2.1449 -2.5435 -2.9154
C 0.8933 -0.7355 -3.7497
C -0.1030 0.2072 -3.8419
N 0.1001 1.0080 -4.9294
C 1.2063 0.5560 -5.4883
N 1.7219 -0.4949 -4.8167
C 0.2121 0.2142 2.0777
H 1.6304 2.5099 2.8680
H 0.5459 3.5588 1.9439
H 0.8413 3.8563 3.6678
H -1.1822 2.7958 3.5979
H -0.9783 1.8208 1.3227
H -2.8977 1.5287 2.8501
H -2.0653 0.1990 3.6589
H -2.9105 0.2438 0.7117
H -3.7164 -0.6497 2.0003
H -0.3932 -0.2330 0.0450
H -0.3901 -3.3021 -0.5197
H 1.3223 -3.4944 -1.0528
H -0.9443 0.3386 -3.1852
H 1.6657 0.9580 -6.3742
H 2.5572 -1.0175 -5.0174
H 1.1561 0.6691 1.7753
H 0.3707 -0.3242 3.0129

Rotational constants (GHz): 0.410, 0.166, 0.147

C=C(NC(C)=O)c1c[nH]nn1, C6H8N4O

19
C=C(NC(C)=O)c1c[nH]nn1 C6H8N4O
C 0.9014 -1.6906 0.7018
C 0.3249 -0.6286 0.1224
N -0.2805 0.4455 0.7810
C -0.3928 0.6352 2.1326
C -1.0534 1.9390 2.5112
O 0.0201 -0.1542 2.9590
C 0.2610 -0.4678 -1.3351
C 0.7070 -1.2739 -2.3554
N 0.3604 -0.6008 -3.4715
N -0.2617 0.5486 -3.1916
N -0.3228 0.6308 -1.8939
H 1.3357 -2.4510 0.0703
H 0.9396 -1.8001 1.7698
H -0.6568 1.1529 0.1695
H -1.4569 1.8442 3.5134
H -1.8437 2.2158 1.8162
H -0.3039 2.7300 2.5108
H 1.2146 -2.2191 -2.3789
H 0.5078 -0.8560 -4.4317

Rotational constants (GHz): 2.786, 0.627, 0.513